## Conformers, calculated (gas phase, atoms numbered as in the SMILES, hydrogens last, ±0.4 kJ/mol)

### NC(=S)CO

conformer	shape	relative energy (kJ/mol)
1	H6-N1-C2-S3 -178°; N1-C2-C4-O5 13°; C2-C4-O5-H10 89°	0.0
2	H6-N1-C2-S3 180°; N1-C2-C4-O5 1°; C2-C4-O5-H10 -179°	0.4
3	H6-N1-C2-S3 5°; N1-C2-C4-O5 -70°; C2-C4-O5-H10 42°	27.5

### NC(=S)COC(F)(F)F

conformer	shape	relative energy (kJ/mol)
1	H10-N1-C2-S3 0°; N1-C2-C4-O5 0°; C2-C4-O5-C6 -180°; C4-O5-C6-F7 180°	0.0
2	H10-N1-C2-S3 1°; N1-C2-C4-O5 9°; C2-C4-O5-C6 103°; C4-O5-C6-F7 -57°	1.3
3	H10-N1-C2-S3 -173°; N1-C2-C4-O5 -97°; C2-C4-O5-C6 66°; C4-O5-C6-F7 42°	24.2

### C#CCC(=S)OCC#CC

conformer	shape	relative energy (kJ/mol)
1	C2-C3-C4-S5 -113°; C3-C4-O6-C7 -178°; C4-O6-C7-C8 -179°	0.0
2	C2-C3-C4-S5 -118°; C3-C4-O6-C7 180°; C4-O6-C7-C8 -80°	1.2
3	C2-C3-C4-S5 -111°; C3-C4-O6-C7 -176°; C4-O6-C7-C8 78°	1.7
4	C2-C3-C4-S5 -113°; C3-C4-O6-C7 -176°; C4-O6-C7-C8 78°	1.7
5	C2-C3-C4-S5 -109°; C3-C4-O6-C7 10°; C4-O6-C7-C8 73°	25.4

### C#CCC(=S)OCC(=C)C

conformer	shape	relative energy (kJ/mol)
1	C2-C3-C4-S5 -121°; C3-C4-O6-C7 -178°; C4-O6-C7-C8 175°; O6-C7-C8-C9 124°	0.0
2	C2-C3-C4-S5 120°; C3-C4-O6-C7 179°; C4-O6-C7-C8 179°; O6-C7-C8-C9 124°	1.7
3	C2-C3-C4-S5 131°; C3-C4-O6-C7 180°; C4-O6-C7-C8 -176°; O6-C7-C8-C9 2°	2.4
4	C2-C3-C4-S5 -116°; C3-C4-O6-C7 -174°; C4-O6-C7-C8 85°; O6-C7-C8-C9 -125°	2.4